## Calculated reaction enthalpies from bond strengths (isolated molecules, 298.15 K, bond dissociation enthalpies in kcal/mol, machine-learned potential, ±0.5 kcal/mol)

CC=C[N+](=O)[O-] + F -> O=[N+]([O-])C=CF + C
Broken: C-C in CC=C[N+](=O)[O-] 105.7, F-H in F 136.3
Formed: C-F in O=[N+]([O-])C=CF 123.0, C-H in C 104.7
ΔH = 242.0 - 227.7 = 14.3 kcal/mol

CC=Cc1ccc(N)cc1 + CCl -> C + CC=Cc1ccc(N)c(Cl)c1
Broken: H-C in CC=Cc1ccc(N)cc1 112.9, C-Cl in CCl 83.6
Formed: H-C in C 104.7, C-Cl in CC=Cc1ccc(N)c(Cl)c1 98.5
ΔH = 196.5 - 203.2 = -6.7 kcal/mol